Conformers, computed (isolated molecules, atoms numbered as in the SMILES, hydrogens last, machine-learned potential, ±0.4 kJ/mol)

**COc1ccc(/C=C/C(=O)OCC(F)(F)F)cc1**

conformer	shape	relative energy (kJ/mol)
1	C1-O2-C3-C4 -180°; C5-C6-C7-C8 0°; C7-C8-C9-O10 0°; C8-C9-O11-C12 180°; C9-O11-C12-C13 180°	0.0
2	C1-O2-C3-C4 -1°; C5-C6-C7-C8 1°; C7-C8-C9-O10 0°; C8-C9-O11-C12 -180°; C9-O11-C12-C13 179°	0.9
3	C1-O2-C3-C4 0°; C5-C6-C7-C8 179°; C7-C8-C9-O10 0°; C8-C9-O11-C12 177°; C9-O11-C12-C13 -105°	1.1
4	C1-O2-C3-C4 180°; C5-C6-C7-C8 0°; C7-C8-C9-O10 179°; C8-C9-O11-C12 179°; C9-O11-C12-C13 180°	1.9
5	C1-O2-C3-C4 1°; C5-C6-C7-C8 0°; C7-C8-C9-O10 179°; C8-C9-O11-C12 179°; C9-O11-C12-C13 179°	2.8

**COc1ccc(/C=C/C(=O)OCCC(=O)O)cc1**

conformer	shape	relative energy (kJ/mol)
1	C1-O2-C3-C4 179°; C5-C6-C7-C8 -2°; C7-C8-C9-O10 -1°; C8-C9-O11-C12 -179°; C9-O11-C12-C13 -81°	0.0
2	C1-O2-C3-C4 -179°; C5-C6-C7-C8 -6°; C7-C8-C9-O10 -2°; C8-C9-O11-C12 180°; C9-O11-C12-C13 177°	2.6
3	C1-O2-C3-C4 0°; C5-C6-C7-C8 -1°; C7-C8-C9-O10 -177°; C8-C9-O11-C12 -179°; C9-O11-C12-C13 81°	2.6
4	C1-O2-C3-C4 -180°; C5-C6-C7-C8 -178°; C7-C8-C9-O10 0°; C8-C9-O11-C12 -179°; C9-O11-C12-C13 -179°	3.6
5	C1-O2-C3-C4 179°; C5-C6-C7-C8 -178°; C7-C8-C9-O10 -178°; C8-C9-O11-C12 -179°; C9-O11-C12-C13 -79°	3.6

**COc1ccc(/C=C/C(=O)OCS(C)(=O)=O)cc1**

conformer	shape	relative energy (kJ/mol)
1	C1-O2-C3-C4 0°; C5-C6-C7-C8 177°; C7-C8-C9-O10 -1°; C8-C9-O11-C12 -179°; C9-O11-C12-S13 -98°	0.0
2	C1-O2-C3-C4 -180°; C5-C6-C7-C8 173°; C7-C8-C9-O10 -1°; C8-C9-O11-C12 -179°; C9-O11-C12-S13 -98°	0.9
3	C1-O2-C3-C4 -180°; C5-C6-C7-C8 0°; C7-C8-C9-O10 175°; C8-C9-O11-C12 179°; C9-O11-C12-S13 -98°	1.4
4	C1-O2-C3-C4 179°; C5-C6-C7-C8 1°; C7-C8-C9-O10 -176°; C8-C9-O11-C12 179°; C9-O11-C12-S13 98°	1.5
5	C1-O2-C3-C4 0°; C5-C6-C7-C8 6°; C7-C8-C9-O10 -174°; C8-C9-O11-C12 -180°; C9-O11-C12-S13 98°	2.6

**COc1ccc(COC(=O)/C=C/C(F)F)cc1**

conformer	shape	relative energy (kJ/mol)
1	C1-O2-C3-C4 -1°; C5-C6-C7-O8 92°; C6-C7-O8-C9 -86°; C7-O8-C9-O10 -2°; O8-C9-C11-C12 179°	0.0
2	C1-O2-C3-C4 1°; C5-C6-C7-O8 -81°; C6-C7-O8-C9 -83°; C7-O8-C9-O10 -3°; O8-C9-C11-C12 -177°	1.3
3	C1-O2-C3-C4 180°; C5-C6-C7-O8 -78°; C6-C7-O8-C9 -82°; C7-O8-C9-O10 -4°; O8-C9-C11-C12 -2°	1.7
4	C1-O2-C3-C4 1°; C5-C6-C7-O8 -80°; C6-C7-O8-C9 -83°; C7-O8-C9-O10 -4°; O8-C9-C11-C12 -6°	2.2
5	C1-O2-C3-C4 1°; C5-C6-C7-O8 -90°; C6-C7-O8-C9 -179°; C7-O8-C9-O10 0°; O8-C9-C11-C12 -177°	3.8